Computed bond lengths and angles (isolated molecules, atoms numbered as in the SMILES, hydrogens last)

**CNc1cccc(OC)c1**

bond: length (Å)
C1-N2: 1.446
N2-C3: 1.387
C3:C4: 1.406
C4:C5: 1.379
C5:C6: 1.398
C6:C7: 1.388
C7-O8: 1.361
O8-C9: 1.413
C7:C10: 1.397
C10:C3: 1.391
C1-H11: 1.089
C1-H12: 1.095
C1-H13: 1.086
N2-H14: 1.005
C4-H15: 1.082
C5-H16: 1.081
C6-H17: 1.078
C9-H18: 1.091
C9-H19: 1.091
C9-H20: 1.085
C10-H21: 1.079

angle: value (degrees)
C1-N2-C3: 120.0
N2-C3-C4: 119.2
N2-C3-C10: 121.7
C4-C3-C10: 119.0
C3-C4-C5: 119.9
C4-C5-C6: 121.6
C5-C6-C7: 118.1
C6-C7-O8: 124.2
C6-C7-C10: 121.0
O8-C7-C10: 114.7
C7-O8-C9: 116.8
C7-C10-C3: 120.2

**CNc1cccc(S(C)(=O)=O)c1**

bond: length (Å)
C1-N2: 1.447
N2-C3: 1.382
C3:C4: 1.405
C4:C5: 1.384
C5:C6: 1.394
C6:C7: 1.386
C7-S8: 1.765
S8-C9: 1.768
S8=O10: 1.434
S8=O11: 1.433
C7:C12: 1.392
C12:C3: 1.397
C1-H13: 1.086
C1-H14: 1.089
C1-H15: 1.094
N2-H16: 1.004
C4-H17: 1.083
C5-H18: 1.081
C6-H19: 1.080
C9-H20: 1.088
C9-H21: 1.086
C9-H22: 1.086
C12-H23: 1.080

angle: value (degrees)
C1-N2-C3: 120.3
N2-C3-C4: 119.7
N2-C3-C12: 121.8
C4-C3-C12: 118.5
C3-C4-C5: 121.2
C4-C5-C6: 120.7
C5-C6-C7: 117.8
C6-C7-S8: 119.1
C6-C7-C12: 122.6
S8-C7-C12: 118.3
C7-S8-C9: 103.0
C7-S8-O10: 108.3
C7-S8-O11: 108.4
C9-S8-O10: 107.5

**COC(=O)CNc1cccc(C(=O)O)c1**

bond: length (Å)
C1-O2: 1.434
O2-C3: 1.334
C3=O4: 1.205
C3-C5: 1.507
C5-N6: 1.435
N6-C7: 1.383
C7:C8: 1.404
C8:C9: 1.384
C9:C10: 1.393
C10:C11: 1.390
C11-C12: 1.483
C12=O13: 1.206
C12-O14: 1.349
C11:C15: 1.395
C15:C7: 1.394
C1-H16: 1.086
C1-H17: 1.083
C1-H18: 1.086
C5-H19: 1.091
C5-H20: 1.098
N6-H21: 1.008
C8-H22: 1.082
C9-H23: 1.081
C10-H24: 1.078
O14-H25: 0.965
C15-H26: 1.080

angle: value (degrees)
C1-O2-C3: 114.6
O2-C3-O4: 124.4
O2-C3-C5: 111.0
O4-C3-C5: 124.6
C3-C5-N6: 109.1
C5-N6-C7: 120.3
N6-C7-C8: 119.6
N6-C7-C15: 121.8
C8-C7-C15: 118.6
C7-C8-C9: 120.8
C8-C9-C10: 120.8
C9-C10-C11: 118.6
C10-C11-C12: 121.8
C10-C11-C15: 121.2